**Electron affinities of radicals (calculated, isolated molecules, 298.15 K, ±0.6 kcal/mol)**

radical: anion, electron affinity (kcal/mol)
C=Cc1cccc(OP([O])(=O)O)c1: C=Cc1cccc(OP(=O)([O-])O)c1, 108.6